## Deprotonation enthalpy by substituent, calculated (gas phase, 298.15 K, ±2 kJ/mol)

substituent	molecule	product	deprotonation enthalpy (kJ/mol)
carboxy	NCNC(=O)CC(=O)O	NC[N-]C(=O)CC(=O)O	1406
nitroamino	NCNC(=O)CN[N+](=O)[O-]	NC[N-]C(=O)CN[N+](=O)[O-]	1414
nitro	NCNC(=O)C[N+](=O)[O-]	NC[N-]C(=O)C[N+](=O)[O-]	1434
methylsulfonyl	CS(=O)(=O)CC(=O)NCN	CS(=O)(=O)CC(=O)[N-]CN	1441
nitrooxy	NCNC(=O)CO[N+](=O)[O-]	NC[N-]C(=O)CO[N+](=O)[O-]	1441
carbamoyl	NCNC(=O)CC(N)=O	NC[N-]C(=O)CC(N)=O	1442
peroxycarboxy	NCNC(=O)CC(=O)OO	NC[N-]C(=O)CC(=O)OO	1446
cyano	N#CCC(=O)NCN	N#CCC(=O)[N-]CN	1447
acetamido	CC(=O)NCC(=O)NCN	CC(=O)NCC(=O)[N-]CN	1454
trifluoromethyl	NCNC(=O)CC(F)(F)F	NC[N-]C(=O)CC(F)(F)F	1454
hydroxy	NCNC(=O)CO	NC[N-]C(=O)CO	1456
dimethoxyphosphoryloxy	COP(=O)(OC)OCC(=O)NCN	COP(=O)(OC)OCC(=O)[N-]CN	1456
hydroxymethyl	NCNC(=O)CCO	NC[N-]C(=O)CCO	1456
formyl	NCNC(=O)CC=O	NC[N-]C(=O)CC=O	1460
mercapto	NCNC(=O)CS	NC[N-]C(=O)CS	1460
bromo	NCNC(=O)CBr	NC[N-]C(=O)CBr	1464
acetyl	CC(=O)CC(=O)NCN	CC(=O)CC(=O)[N-]CN	1466
acetoxy	CC(=O)OCC(=O)NCN	CC(=O)OCC(=O)[N-]CN	1467
chloro	NCNC(=O)CCl	NC[N-]C(=O)CCl	1472
methoxycarbonyl	COC(=O)CC(=O)NCN	COC(=O)CC(=O)[N-]CN	1477
propargyl	C#CCCC(=O)NCN	C#CCCC(=O)[N-]CN	1479
fluoro	NCNC(=O)CF	NC[N-]C(=O)CF	1482
methylthio	CSCC(=O)NCN	CSCC(=O)[N-]CN	1482
benzyl	NCNC(=O)CCc1ccccc1	NC[N-]C(=O)CCc1ccccc1	1483
tert-butyl	CC(C)(C)CC(=O)NCN	CC(C)(C)CC(=O)[N-]CN	1485
aminomethyl	NCCC(=O)NCN	NCCC(=O)[N-]CN	1485
ethynyl	C#CCC(=O)NCN	C#CCC(=O)[N-]CN	1486
phenyl	NCNC(=O)Cc1ccccc1	NC[N-]C(=O)Cc1ccccc1	1486
vinyl	C=CCC(=O)NCN	C=CCC(=O)[N-]CN	1486
isopropenyl	C=C(C)CC(=O)NCN	C=C(C)CC(=O)[N-]CN	1488
isopropyl	CC(C)CC(=O)NCN	CC(C)CC(=O)[N-]CN	1489
ethyl	CCCC(=O)NCN	CCCC(=O)[N-]CN	1491
amino	NCNC(=O)CN	NC[N-]C(=O)CN	1491
methoxy	COCC(=O)NCN	COCC(=O)[N-]CN	1492
methyl	CCC(=O)NCN	CCC(=O)[N-]CN	1494
cyclopropyl	NCNC(=O)CC1CC1	NC[N-]C(=O)CC1CC1	1494
dimethylamino	CN(C)CC(=O)NCN	CN(C)CC(=O)[N-]CN	1496
4-aminophenyl	NCNC(=O)Cc1ccc(N)cc1	NC[N-]C(=O)Cc1ccc(N)cc1	1496